# Geometry, calculated (gas phase, Å, at the energy minimum)

37
C10H20ClN2O3P
C -1.204 0.887 0.691
H 2.579 -1.545 0.284
C 1.066 1.134 -0.491
C 0.958 0.489 1.860
C 0.207 0.283 0.510
C -2.215 0.914 -0.450
H -1.686 0.367 1.522
H 2.571 -0.507 -2.999
C -0.921 -2.224 1.304
O -2.517 -0.419 -0.776
N 2.442 -0.030 -2.126
H -1.067 1.924 1.007
C 2.054 1.498 1.573
O -1.843 1.672 -1.554
H -4.455 -0.021 -1.387
H -1.095 1.243 -2.015
H 0.560 2.092 -0.645
Cl 1.446 3.206 1.914
C 1.247 0.536 -1.878
H -3.758 -1.592 -1.850
H 1.428 -0.425 2.213
P 0.135 -1.533 -0.029
H -3.121 1.402 -0.069
O 0.361 0.602 -2.719
H -3.254 -0.109 -2.693
H -0.818 -3.309 1.275
C 1.754 -2.187 0.588
H 1.902 -3.164 0.127
H 2.936 1.416 2.199
N 2.347 1.305 0.198
H 0.292 0.844 2.641
H -1.962 -1.971 1.118
H -0.623 -1.878 2.297
H 3.115 -0.114 -1.386
H 2.899 2.061 -0.188
C -3.553 -0.532 -1.735
H 1.792 -2.315 1.670

Structure: CO[C@H](O)C[C@]1(P(C)C)C[C@H](Cl)N[C@H]1C(N)=O

37
C10H20ClN2O3P
H -3.036 1.522 2.550
C 1.326 -3.735 -0.227
N -2.261 1.805 1.976
C 0.548 1.079 -2.814
C -0.138 -0.657 1.029
H -1.133 -1.322 -3.195
C -0.931 1.523 -0.080
H 2.066 0.652 1.085
H 0.660 0.697 -3.829
H 2.090 1.388 -0.512
H 2.150 -3.253 -0.760
H 1.684 3.350 0.812
C 0.827 -1.833 1.055
C -1.152 -1.036 -2.143
H 0.072 -2.661 2.621
H -1.436 2.164 2.429
H -0.350 1.697 -2.782
Cl 0.856 2.413 2.803
O -3.050 0.509 0.295
H 1.708 -4.253 0.652
C 1.464 1.190 0.359
H -1.357 -1.924 -1.549
H 1.415 1.703 -2.604
C 0.989 2.523 0.893
O 0.952 -2.395 2.338
C -2.173 1.216 0.759
H 0.840 -4.447 -0.888
C 0.176 0.413 -0.036
N -0.217 2.745 0.249
H -0.109 -0.181 2.011
O 0.349 -2.773 0.133
H -1.339 1.613 -1.086
H 1.844 -1.536 0.785
H -1.950 -0.311 -1.982
P 0.504 -0.388 -1.704
H -0.750 3.566 0.480
H -1.140 -1.063 0.874

Structure: CO[C@H](O)C[C@]1(P(C)C)C[C@H](Cl)N[C@@H]1C(N)=O

42
C11H21Br2N2O5P
C 1.613 -0.067 -1.220
C -0.854 -1.748 1.195
C -1.940 -2.647 0.678
H 0.705 -1.945 -1.848
H 1.055 3.606 1.322
N 0.423 0.988 2.339
O 1.236 -0.730 -3.408
C 1.461 -1.485 0.915
O -3.579 -1.424 1.546
H 0.853 4.222 -0.325
O 1.787 1.378 2.558
H 0.761 -2.634 -4.069
H -1.764 0.128 1.711
Br -0.771 -2.126 3.192
H -1.601 -3.511 0.124
H -0.669 0.470 -2.071
C -1.081 -0.254 0.958
H 1.569 0.966 -1.571
H -1.579 -0.195 -0.009
H 0.317 0.155 2.911
H -1.342 2.840 2.000
H -1.831 3.840 0.609
Br 2.955 -2.558 0.315
C -1.634 2.824 0.951
N -3.203 -2.542 0.803
H 2.003 2.922 -0.012
H 2.628 -0.408 -1.423
C 0.186 0.622 0.925
H 1.120 -1.408 -5.305
H 1.584 -1.437 1.997
H 2.286 0.428 0.707
H -2.551 2.249 0.835
C 0.703 -0.887 -2.120
C 0.626 -1.587 -4.355
H 1.696 2.222 3.003
H -4.535 -1.514 1.578
C 1.422 -0.099 0.302
P -0.306 2.128 -0.100
O -0.645 -0.496 -2.070
H -0.439 -1.377 -4.449
C 1.033 3.327 0.270
O 0.302 -2.235 0.611

Structure: CO[C@H](O)C[C@@H]1[C@H](Br)O[C@](Br)(/C=N\O)C[C@]1(NO)P(C)C